Spiral of single atoms of C, C29, computed

Start (Å):
C -0.34 0.74 0.02
C -1.33 0.06 0.07
C -1.02 -1.32 -0.02
C 0.21 -2.03 -0.04
C 1.47 -1.63 -0.04
C 2.48 -0.77 0.03
C 2.66 0.52 -0.05
C 2.16 1.84 0.02
C 1.34 2.79 0.05
C 0.03 3.14 0.10
C -1.26 3.09 -0.04
C -2.47 2.40 -0.03
C -3.35 1.48 -0.05
C -3.87 0.39 0.07
C -3.76 -1.02 -0.02
C -3.38 -2.36 0.00
C -2.56 -3.28 -0.06
C -1.43 -3.99 -0.05
C -0.17 -4.43 0.05
C 1.04 -4.51 0.06
C 2.37 -4.06 0.02
C 3.40 -3.34 -0.00
C 4.27 -2.41 -0.11
C 4.80 -1.04 -0.11
C 5.16 0.22 -0.03
C 4.99 1.29 -0.04
C 4.53 2.68 -0.03
C 3.76 3.84 0.02
C 2.91 4.79 0.01

Relaxed: C29
Energy released: 17.1 eV, ±2%

Relaxed positions (Å):
C (-1.48, -2.66, 3.03); C (-0.72, -1.66, 2.75); C (0.04, -0.66, 2.40); C (0.76, 0.30, 2.01); C (1.47, 1.26, 1.49); C (2.13, 2.14, 0.90); C (2.74, 2.99, 0.03); C (1.89, 3.97, -0.55); C (0.77, 4.35, -0.88); C (-0.55, 4.38, -1.15); C (-1.69, 3.92, -1.22); C (-2.76, 3.10, -1.19); C (-3.41, 2.07, -1.04); C (-3.81, 0.79, -0.83); C (-3.80, -0.41, -0.61); C (-3.45, -1.70, -0.38); C (-2.84, -2.75, -0.21); C (-1.90, -3.71, -0.08); C (-0.85, -4.34, -0.04); C (0.45, -4.73, -0.06); C (1.67, -4.79, -0.14); C (2.98, -4.50, -0.28); C (4.06, -3.94, -0.42); C (5.00, -2.98, -0.58); C (5.58, -1.91, -0.70); C (5.78, -0.57, -0.75); C (5.61, 0.64, -0.73); C (4.93, 1.81, -0.58); C (4.05, 2.63, -0.37)


Stick-man of single atoms of F and Li, Li9F9

Start (Å):
Li (0.88, 1.60, -0.01); Li (-0.88, 1.56, 0.04); Li (-1.70, 0.12, 0.00); Li (-0.94, -1.56, -0.04); Li (0.82, -1.53, -0.05); F (0.02, -3.55, -0.11); F (0.05, -5.36, -0.04); F (0.06, -7.06, -0.04); Li (-4.00, -2.27, -0.02); Li (-2.39, -2.81, 0.01); Li (2.50, -2.34, 0.09); Li (4.07, -1.48, 0.06); F (-2.94, -11.70, -0.03); F (-2.00, -10.52, -0.11); F (-1.31, -9.09, 0.04); F (1.41, -9.09, 0.04); F (2.10, -10.39, -0.06); F (2.90, -11.76, 0.05)

Relaxed: Li9F7 and F2 (fluorine)
Energy released: 1215 kcal/mol, ±2%

Heated to 2200 K, 1.5 ps at each temperature: Li4F3, Li3F3, Li2F and F2 (fluorine)